# Reaction enthalpies from bond strengths, calculated (isolated molecules, 298.15 K, bond dissociation enthalpies in kcal/mol, machine-learned potential, ±0.6 kcal/mol)

CC(C)CCc1cccc(C#N)c1 + hydrogen chloride, Cl -> CC(C)CCc1cc(Cl)cc(C#N)c1 + hydrogen, [H][H]; broken C-H in CC(C)CCc1cccc(C#N)c1 113.2, Cl-H in hydrogen chloride, Cl 103.0; formed C-Cl in CC(C)CCc1cc(Cl)cc(C#N)c1 96.4, H-H in hydrogen, [H][H] 104.1; ΔH 216.2 - 200.5 = 15.7 kcal/mol